Tautomers, calculated (isolated molecules, 298.15 K, machine-learned potential, ±0.7 kcal/mol):

| tautomer A | tautomer B | ΔH (A to B) (kcal/mol) | ΔG (A to B) (kcal/mol) | B at equilibrium (%) |
| --- | --- | --- | --- | --- |
| C=C(O)NCNS(=O)(=O)c1cccc(N)c1 | CC(=O)NCNS(=O)(=O)c1cccc(N)c1 | -26.5 | -27.0 | >99 |
| CC(O)=NCNS(=O)(=O)c1cccc(N)c1 | CC(=O)NCNS(=O)(=O)c1cccc(N)c1 | -15.1 | -15.7 | >99 |
| CC(=O)NCNS(=O)(=O)C1=CC=CC(=O)C1 | CC(=O)NCNS(=O)(=O)c1cccc(O)c1 | -20.1 | -19.1 | >99 |
| C=C(O)NCNS(=O)(=O)c1cccc(O)c1 | CC(=O)NCNS(=O)(=O)c1cccc(O)c1 | -28.5 | -28.5 | >99 |
| C=C(O)NCNS(=O)(=O)C1=CC=CC(=O)C1 | CC(=O)NCNS(=O)(=O)c1cccc(O)c1 | -44.0 | -43.9 | >99 |
| CC(O)=NCNS(=O)(=O)c1cccc(O)c1 | CC(=O)NCNS(=O)(=O)c1cccc(O)c1 | -14.7 | -15.3 | >99 |
| CC(O)=NCNS(=O)(=O)c1cccc([N+](=O)[O-])c1 | CC(=O)NCNS(=O)(=O)c1cccc([N+](=O)[O-])c1 | -12.9 | -13.1 | >99 |
| C=C(O)NCNS(=O)(=O)c1cccc([N+](=O)[O-])c1 | CC(=O)NCNS(=O)(=O)c1cccc([N+](=O)[O-])c1 | -25.3 | -25.8 | >99 |